**Proton affinity by substituent, calculated (isolated molecules, 298.15 K, ±0.02 eV)**

substituent	molecule	product	proton affinity (eV)
cyano	CC(=O)Nc1ccnc(C#N)c1	CC(=O)Nc1cc[nH+]c(C#N)c1	9.439
fluoro	CC(=O)Nc1ccnc(F)c1	CC(=O)Nc1cc[nH+]c(F)c1	9.561
trifluoromethyl	CC(=O)Nc1ccnc(C(F)(F)F)c1	CC(=O)Nc1cc[nH+]c(C(F)(F)F)c1	9.567
methylsulfonyl	CC(=O)Nc1ccnc(S(C)(=O)=O)c1	CC(=O)Nc1cc[nH+]c(S(C)(=O)=O)c1	9.654
bromo	CC(=O)Nc1ccnc(Br)c1	CC(=O)Nc1cc[nH+]c(Br)c1	9.748
hydroxy	CC(=O)Nc1ccnc(O)c1	CC(=O)Nc1cc[nH+]c(O)c1	9.834
mercapto	CC(=O)Nc1ccnc(S)c1	CC(=O)Nc1cc[nH+]c(S)c1	9.884
ethynyl	C#Cc1cc(NC(C)=O)ccn1	C#Cc1cc(NC(C)=O)cc[nH+]1	9.986
H	CC(=O)Nc1ccncc1	CC(=O)Nc1cc[nH+]cc1	9.993
methylthio	CSc1cc(NC(C)=O)ccn1	CSc1cc(NC(C)=O)cc[nH+]1	10.058
cyclopropyl	CC(=O)Nc1ccnc(C2CC2)c1	CC(=O)Nc1cc[nH+]c(C2CC2)c1	10.133
hydroxymethyl	CC(=O)Nc1ccnc(CO)c1	CC(=O)Nc1cc[nH+]c(CO)c1	10.166